Reaction thermochemistry, computed (gas phase, 298.15 K, ±2 to 5 kJ/mol):

{"reaction": "CCCc1ccncc1 + O[N+](=O)[O-] = CCCc1ccnc([N+](=O)[O-])c1 + O", "type": "nitration of the aromatic ring with nitric acid", "heat_of_reaction_kj_per_mol": -122}
{"reaction": "CCCc1ccncc1 + ClCl = CCCc1ccncc1Cl + Cl", "type": "chlorination of the aromatic ring", "heat_of_reaction_kj_per_mol": -123}
{"reaction": "CCCc1ccncc1 + ClCl = CCCc1ccnc(Cl)c1 + Cl", "type": "chlorination of the aromatic ring", "heat_of_reaction_kj_per_mol": -130}
{"reaction": "CCCc1ccncc1 + C = CC + CCc1ccncc1", "type": "exchange of groups with methane", "heat_of_reaction_kj_per_mol": 12}
{"reaction": "CCCc1ccncc1 + ClCl = CCC(Cl)c1ccncc1 + Cl", "type": "chlorination of a saturated carbon", "heat_of_reaction_kj_per_mol": -123}
{"reaction": "CCCc1ccncc1 + ClCl = CC(Cl)Cc1ccncc1 + Cl", "type": "chlorination of a saturated carbon", "heat_of_reaction_kj_per_mol": -131}
{"reaction": "CCCc1ccncc1 + O[N+](=O)[O-] = CCCc1ccncc1[N+](=O)[O-] + O", "type": "nitration of the aromatic ring with nitric acid", "heat_of_reaction_kj_per_mol": -113}
{"reaction": "CC(=O)NCOC(=O)C=CCC#N + ClCl = CC(=O)NCOC(=O)C=CC(Cl)C#N + Cl", "type": "chlorination of a saturated carbon", "heat_of_reaction_kj_per_mol": -92}
{"reaction": "CC(=O)NCOC(=O)C=CCC#N + C = C=CCC#N + CC(=O)NCOC(C)=O", "type": "exchange of groups with methane", "heat_of_reaction_kj_per_mol": 17}
{"reaction": "CC(=O)NCOC(=O)C=CCC#N + O = CC(=O)NCOC(=O)C(O)CCC#N", "type": "addition of water to the C=C bond", "heat_of_reaction_kj_per_mol": -45}
{"reaction": "CC(=O)NCOC(=O)C=CCC#N + BrBr = CC(=O)NCOC(=O)C(Br)C(Br)CC#N", "type": "addition of bromine to the C=C bond", "heat_of_reaction_kj_per_mol": -94}
{"reaction": "CC(=O)NCOC(=O)C=CCC#N + Br = CC(=O)NCOC(=O)C(Br)CCC#N", "type": "addition of hydrogen bromide to the C=C bond", "heat_of_reaction_kj_per_mol": -61}
{"reaction": "CC(=O)NCOC(=O)C=CCC#N + Cl = CC(=O)NCOC(=O)CC(Cl)CC#N", "type": "addition of hydrogen chloride to the C=C bond", "heat_of_reaction_kj_per_mol": -62}
{"reaction": "CC(=O)NCOC(=O)C=CCC#N + ClCl = N#CCC=CC(=O)OCNC(=O)CCl + Cl", "type": "chlorination of a saturated carbon", "heat_of_reaction_kj_per_mol": -105}
{"reaction": "CC(=O)NCOC(=O)C=CCC#N + O = CC(=O)NCO + N#CCC=CC(=O)O", "type": "hydrolysis of the C(=O)-O bond", "heat_of_reaction_kj_per_mol": 11}
{"reaction": "CCCC(C)(C)Cc1ccccc1 + O[N+](=O)[O-] = CCCC(C)(C)Cc1ccccc1[N+](=O)[O-] + O", "type": "nitration of the aromatic ring with nitric acid", "heat_of_reaction_kj_per_mol": -117}
{"reaction": "CCCC(C)(C)Cc1ccccc1 + ClCl = CCCC(C)(C)Cc1ccc(Cl)cc1 + Cl", "type": "chlorination of the aromatic ring", "heat_of_reaction_kj_per_mol": -124}
{"reaction": "CCCC(C)(C)Cc1ccccc1 + C = CC + CCC(C)(C)Cc1ccccc1", "type": "exchange of groups with methane", "heat_of_reaction_kj_per_mol": 12}
{"reaction": "CCCC(C)(C)Cc1ccccc1 + O[N+](=O)[O-] = CCCC(C)(C)Cc1cccc([N+](=O)[O-])c1 + O", "type": "nitration of the aromatic ring with nitric acid", "heat_of_reaction_kj_per_mol": -130}
{"reaction": "CCCC(C)(C)Cc1ccccc1 + C = CC(C)(C)Cc1ccccc1 + CCC", "type": "exchange of groups with methane", "heat_of_reaction_kj_per_mol": 7}
{"reaction": "CCCC(C)(C)Cc1ccccc1 + ClCl = CCCC(C)(CCl)Cc1ccccc1 + Cl", "type": "chlorination of a saturated carbon", "heat_of_reaction_kj_per_mol": -122}
{"reaction": "CCCC(C)(C)Cc1ccccc1 + ClCl = CC(Cl)CC(C)(C)Cc1ccccc1 + Cl", "type": "chlorination of a saturated carbon", "heat_of_reaction_kj_per_mol": -128}
{"reaction": "CCCC(C)(C)Cc1ccccc1 + ClCl = CCCC(C)(C)Cc1ccccc1Cl + Cl", "type": "chlorination of the aromatic ring", "heat_of_reaction_kj_per_mol": -123}
{"reaction": "O=C(C=CCF)CF + CO = COC(O)(C=CCF)CF", "type": "addition of methanol to the carbonyl group", "heat_of_reaction_kj_per_mol": -38}
{"reaction": "O=C(C=CCF)CF + C = CCF + O=CC=CCF", "type": "exchange of groups with methane", "heat_of_reaction_kj_per_mol": 18}
{"reaction": "O=C(C=CCF)CF + Cl = O=C(CF)C(Cl)CCF", "type": "addition of hydrogen chloride to the C=C bond", "heat_of_reaction_kj_per_mol": -52}
{"reaction": "O=C(C=CCF)CF + Cl = O=C(CF)CC(Cl)CF", "type": "addition of hydrogen chloride to the C=C bond", "heat_of_reaction_kj_per_mol": -60}
{"reaction": "O=C(C=CCF)CF + O = O=C(CF)C(O)CCF", "type": "addition of water to the C=C bond", "heat_of_reaction_kj_per_mol": -52}
{"reaction": "O=C(C=CCF)CF + NO = ON=C(C=CCF)CF + O", "type": "oxime formation", "heat_of_reaction_kj_per_mol": -45}
{"reaction": "O=C(C=CCF)CF + [H][H] = OC(C=CCF)CF", "type": "hydrogenation of the C=O bond", "heat_of_reaction_kj_per_mol": -66}
{"reaction": "O=C(C=CCF)CF + O = O=C(CF)CC(O)CF", "type": "addition of water to the C=C bond", "heat_of_reaction_kj_per_mol": -51}
{"reaction": "c1ccc(-c2cnc(-c3ccccc3)cn2)cc1 + ClCl = Clc1nc(-c2ccccc2)cnc1-c1ccccc1 + Cl", "type": "chlorination of the aromatic ring", "heat_of_reaction_kj_per_mol": -117}
{"reaction": "c1ccc(-c2cnc(-c3ccccc3)cn2)cc1 + O[N+](=O)[O-] = O=[N+]([O-])c1cccc(-c2cnc(-c3ccccc3)cn2)c1 + O", "type": "nitration of the aromatic ring with nitric acid", "heat_of_reaction_kj_per_mol": -127}
{"reaction": "c1ccc(-c2cnc(-c3ccccc3)cn2)cc1 + ClCl = Clc1ccc(-c2cnc(-c3ccccc3)cn2)cc1 + Cl", "type": "chlorination of the aromatic ring", "heat_of_reaction_kj_per_mol": -123}
{"reaction": "c1ccc(-c2cnc(-c3ccccc3)cn2)cc1 + O[N+](=O)[O-] = O=[N+]([O-])c1ccc(-c2cnc(-c3ccccc3)cn2)cc1 + O", "type": "nitration of the aromatic ring with nitric acid", "heat_of_reaction_kj_per_mol": -127}
{"reaction": "CC(=O)NCC(O)CC=O + C#N = CC(=O)NCC(O)CC(O)C#N", "type": "addition of hydrogen cyanide to the carbonyl group", "heat_of_reaction_kj_per_mol": -52}
{"reaction": "CC(=O)NCC(O)CC=O + O = CC(=O)O + NCC(O)CC=O", "type": "hydrolysis of the C(=O)-N bond", "heat_of_reaction_kj_per_mol": 28}
{"reaction": "CC(=O)NCC(O)CC=O + NO = CC(=O)NCC(O)CC=NO + O", "type": "oxime formation", "heat_of_reaction_kj_per_mol": -52}
{"reaction": "CC(=O)NCC(O)CC=O + C = C=O + CCC(O)CNC(C)=O", "type": "exchange of groups with methane", "heat_of_reaction_kj_per_mol": 52}
{"reaction": "CC(=O)NCC(O)CC=O = CC(=O)NCC(=O)CC=O + [H][H]", "type": "loss of hydrogen from the alcohol", "heat_of_reaction_kj_per_mol": 81}
{"reaction": "CC(=O)NCC(O)CC=O + O = CC(=O)NCC(O)CC(O)O", "type": "hydration of the carbonyl group", "heat_of_reaction_kj_per_mol": -24}
{"reaction": "CC(=O)NCC(O)CC=O = CC(=O)NC=CCC=O + O", "type": "loss of water", "heat_of_reaction_kj_per_mol": 42}
{"reaction": "CC(=O)NCC(O)CC=O + CO = COC(O)CC(O)CNC(C)=O", "type": "addition of methanol to the carbonyl group", "heat_of_reaction_kj_per_mol": -55}
{"reaction": "FC(F)c1c[nH]cn1 + ClCl = FC(F)c1c[nH]c(Cl)n1 + Cl", "type": "chlorination of the aromatic ring", "heat_of_reaction_kj_per_mol": -111}
{"reaction": "FC(F)c1c[nH]cn1 + O[N+](=O)[O-] = O=[N+]([O-])c1nc(C(F)F)c[nH]1 + O", "type": "nitration of the aromatic ring with nitric acid", "heat_of_reaction_kj_per_mol": -104}
{"reaction": "FC(F)c1c[nH]cn1 + ClCl = FC(F)c1nc[nH]c1Cl + Cl", "type": "chlorination of the aromatic ring", "heat_of_reaction_kj_per_mol": -103}
{"reaction": "FC(F)c1c[nH]cn1 + O[N+](=O)[O-] = O=[N+]([O-])c1[nH]cnc1C(F)F + O", "type": "nitration of the aromatic ring with nitric acid", "heat_of_reaction_kj_per_mol": -100}
{"reaction": "FC(F)c1c[nH]cn1 + C = Cc1c[nH]cn1 + FCF", "type": "exchange of groups with methane", "heat_of_reaction_kj_per_mol": 21}
{"reaction": "FC(F)c1c[nH]cn1 + ClCl = FC(F)(Cl)c1c[nH]cn1 + Cl", "type": "chlorination of a saturated carbon", "heat_of_reaction_kj_per_mol": -121}
{"reaction": "C[Si](C)(C)ON=CNS(=O)(=O)c1cocn1 + [H][H] = C[Si](C)(C)ONCNS(=O)(=O)c1cocn1", "type": "hydrogenation of the C=N bond", "heat_of_reaction_kj_per_mol": -50}
{"reaction": "C[Si](C)(C)ON=CNS(=O)(=O)c1cocn1 + O[N+](=O)[O-] = C[Si](C)(C)ON=CNS(=O)(=O)c1ncoc1[N+](=O)[O-] + O", "type": "nitration of the aromatic ring with nitric acid", "heat_of_reaction_kj_per_mol": -50}
{"reaction": "C[Si](C)(C)ON=CNS(=O)(=O)c1cocn1 + O[N+](=O)[O-] = C[Si](C)(C)ON=CNS(=O)(=O)c1coc([N+](=O)[O-])n1 + O", "type": "nitration of the aromatic ring with nitric acid", "heat_of_reaction_kj_per_mol": -50}
{"reaction": "C[Si](C)(C)ON=CNS(=O)(=O)c1cocn1 + ClCl = C[Si](C)(CCl)ON=CNS(=O)(=O)c1cocn1 + Cl", "type": "chlorination of a saturated carbon", "heat_of_reaction_kj_per_mol": -93}
{"reaction": "C[Si](C)(C)ON=CNS(=O)(=O)c1cocn1 + ClCl = C[Si](C)(C)ON=CNS(=O)(=O)c1ncoc1Cl + Cl", "type": "chlorination of the aromatic ring", "heat_of_reaction_kj_per_mol": -78}
{"reaction": "C[Si](C)(C)ON=CNS(=O)(=O)c1cocn1 + ClCl = C[Si](C)(C)ON=CNS(=O)(=O)c1coc(Cl)n1 + Cl", "type": "chlorination of the aromatic ring", "heat_of_reaction_kj_per_mol": -104}